## Conformers (calculated, isolated molecules, atoms numbered as in the SMILES, hydrogens last, ±0.4 kJ/mol)

### [C-]#[N+]CB(O)O

conformer	shape	ΔE (kJ/mol)
1	N2-C3-B4-O5 0°; C3-B4-O5-H9 0°; C3-B4-O6-H10 -180°	0.00
2	N2-C3-B4-O5 -63°; C3-B4-O5-H9 178°; C3-B4-O6-H10 -3°	21.62
3	N2-C3-B4-O5 0°; C3-B4-O5-H9 -180°; C3-B4-O6-H10 -180°	22.71

### C=Cc1cccc(COC)c1

conformer	shape	ΔE (kJ/mol)
1	C1-C2-C3-C4 176°; C6-C7-C8-O9 -51°; C7-C8-O9-C10 -67°	0.00
2	C1-C2-C3-C4 -10°; C6-C7-C8-O9 -135°; C7-C8-O9-C10 67°	0.05
3	C1-C2-C3-C4 11°; C6-C7-C8-O9 -133°; C7-C8-O9-C10 68°	0.08
4	C1-C2-C3-C4 -173°; C6-C7-C8-O9 -138°; C7-C8-O9-C10 70°	0.11
5	C1-C2-C3-C4 -9°; C6-C7-C8-O9 -48°; C7-C8-O9-C10 -68°	0.39

### CC(=O)C[SiH2]C[S@](C)=O

conformer	shape	ΔE (kJ/mol)
1	C1-C2-C4-Si5 109°; C2-C4-Si5-C6 31°; C4-Si5-C6-S7 -86°; Si5-C6-S7-C8 136°	0.00
2	C1-C2-C4-Si5 146°; C2-C4-Si5-C6 -39°; C4-Si5-C6-S7 -62°; Si5-C6-S7-C8 163°	0.35
3	C1-C2-C4-Si5 -140°; C2-C4-Si5-C6 28°; C4-Si5-C6-S7 61°; Si5-C6-S7-C8 83°	0.60

### CS(=O)(=O)[C@]1(OC(F)(F)F)CS[C@H](O)[C@@H]2CCCC[C@H]2[C@H]1C=O

conformer	shape	ΔE (kJ/mol)
1	C1-S2-C5-O6 -32°; S2-C5-O6-C7 -91°; C5-O6-C7-F8 174°; S12-C13-O14-H30 56°; C20-C21-C22-O23 -91°	0.00
2	C1-S2-C5-O6 135°; S2-C5-O6-C7 75°; C5-O6-C7-F8 83°; S12-C13-O14-H30 64°; C20-C21-C22-O23 108°; C13 on C15 equatorial; C21 on C20 equatorial	5.41
3	C1-S2-C5-O6 47°; S2-C5-O6-C7 67°; C5-O6-C7-F8 -90°; S12-C13-O14-H30 57°; C20-C21-C22-O23 -44°; C13 on C15 equatorial; C21 on C20 equatorial	10.07
4	C1-S2-C5-O6 62°; S2-C5-O6-C7 65°; C5-O6-C7-F8 25°; S12-C13-O14-H30 -48°; C20-C21-C22-O23 66°; C13 on C15 equatorial; C21 on C20 equatorial; hydrogen bond O14-H···O4 1.86 Å	12.77
5	C1-S2-C5-O6 -153°; S2-C5-O6-C7 -83°; C5-O6-C7-F8 -70°; S12-C13-O14-H30 56°; C20-C21-C22-O23 -80°	14.78

### CS(=O)(=O)[C@]1(OC(F)(F)F)CS[C@H](O)[C@@H]2CCCC[C@H]2[C@@H]1C=O

conformer	shape	ΔE (kJ/mol)
1	C1-S2-C5-O6 43°; S2-C5-O6-C7 -111°; C5-O6-C7-F8 167°; S12-C13-O14-H30 -66°; C20-C21-C22-O23 20°; C13 on C15 equatorial; C21 on C20 equatorial; hydrogen bond O14-H···O23 1.93 Å	0.00
2	C1-S2-C5-O6 40°; S2-C5-O6-C7 -112°; C5-O6-C7-F8 49°; S12-C13-O14-H30 59°; C20-C21-C22-O23 36°; C13 on C15 equatorial; C21 on C20 equatorial	22.64
3	C1-S2-C5-O6 -77°; S2-C5-O6-C7 54°; C5-O6-C7-F8 42°; S12-C13-O14-H30 62°; C20-C21-C22-O23 104°; C13 on C15 equatorial; C21 on C20 equatorial	29.33
4	C1-S2-C5-O6 -173°; S2-C5-O6-C7 -63°; C5-O6-C7-F8 -155°; S12-C13-O14-H30 60°; C20-C21-C22-O23 84°; C13 on C15 equatorial; C21 on C20 equatorial	33.31
5	C1-S2-C5-O6 -173°; S2-C5-O6-C7 -63°; C5-O6-C7-F8 -149°; S12-C13-O14-H30 56°; C20-C21-C22-O23 117°	42.50